Relaxed molecules: calculated positions (Å); atoms in the order of the SMILES, hydrogens last

34
C16H16O2
C -3.433 -1.807 1.813
C -1.991 -1.403 1.809
O -1.053 -2.130 1.633
O -1.878 -0.062 2.019
C -0.587 0.464 1.943
C 0.257 0.385 3.037
C 1.524 0.947 2.934
C 1.925 1.566 1.755
C 1.067 1.643 0.659
C 1.531 2.232 -0.644
C 2.136 1.166 -1.581
C 1.125 0.126 -1.977
C 0.240 0.370 -3.028
C -0.762 -0.541 -3.342
C -0.895 -1.713 -2.602
C -0.015 -1.969 -1.555
C 0.988 -1.055 -1.250
C -0.208 1.088 0.768
H -3.940 -1.386 2.678
H -3.911 -1.408 0.921
H -3.505 -2.888 1.815
H -0.072 -0.111 3.938
H 2.200 0.899 3.776
H 2.918 1.993 1.684
H 0.693 2.711 -1.152
H 2.280 3.001 -0.451
H 2.980 0.692 -1.078
H 2.521 1.667 -2.471
H 0.336 1.282 -3.605
H -1.438 -0.339 -4.161
H -1.674 -2.422 -2.840
H -0.119 -2.866 -0.962
H 1.654 -1.251 -0.420
H -0.899 1.118 -0.064

Bonds of each atom but hydrogen, with their lengths:
C1: C2 1.498, H19 1.087, H20 1.088, H21 1.083
C2: C1 1.498, O3 1.200, O4 1.362
O3: C2 1.200
O4: C2 1.362, C5 1.396
C5: O4 1.396, C6 1.384, C18 1.383
C6: C5 1.384, C7 1.390, H22 1.080
C7: C6 1.390, C8 1.391, H23 1.081
C8: C7 1.391, C9 1.394, H24 1.083
C9: C8 1.394, C10 1.503, C18 1.395
C10: C9 1.503, C11 1.543, H25 1.091, H26 1.091
C11: C10 1.543, C12 1.504, H27 1.091, H28 1.091
C12: C11 1.504, C13 1.395, C17 1.394
C13: C12 1.395, C14 1.390, H29 1.083
C14: C13 1.390, C15 1.392, H30 1.081
C15: C14 1.392, C16 1.391, H31 1.080
C16: C15 1.391, C17 1.391, H32 1.080
C17: C12 1.394, C16 1.391, H33 1.082
C18: C5 1.383, C9 1.395, H34 1.082

Double bond: C2=O3
Aromatic bonds: C5:C6, C5:C18, C6:C7, C7:C8, C8:C9, C9:C18, C12:C13, C12:C17, C13:C14, C14:C15, C15:C16, C16:C17

SMILES: CC(=O)Oc1cccc(CCc2ccccc2)c1

---

23
C8H12O3
C -3.518 -0.087 0.181
C -2.311 0.204 0.662
C -1.167 -0.760 0.685
C 0.022 -0.267 -0.131
O 0.480 0.931 0.492
C 1.507 1.526 -0.151
C 1.991 2.726 0.599
O 1.953 1.111 -1.190
C 1.123 -1.326 -0.130
C 1.108 -2.283 -1.285
O 1.923 -1.381 0.772
H -3.743 -1.066 -0.223
H -4.315 0.644 0.182
H -2.114 1.193 1.061
H -0.814 -0.915 1.707
H -1.489 -1.725 0.291
H -0.275 -0.048 -1.157
H 1.157 3.383 0.835
H 2.433 2.396 1.537
H 2.732 3.248 0.005
H 1.441 -1.742 -2.172
H 0.099 -2.646 -1.482
H 1.777 -3.116 -1.090

Bonds of each atom but hydrogen, with their lengths:
C1: C2 1.331, H12 1.083, H13 1.081
C2: C1 1.331, C3 1.496, H14 1.084
C3: C2 1.496, C4 1.524, H15 1.092, H16 1.091
C4: C3 1.524, O5 1.426, C9 1.528, H17 1.090
O5: C4 1.426, C6 1.350
C6: O5 1.350, C7 1.496, O8 1.204
C7: C6 1.496, H18 1.088, H19 1.088, H20 1.084
O8: C6 1.204
C9: C4 1.528, C10 1.500, O11 1.207
C10: C9 1.500, H21 1.091, H22 1.090, H23 1.086
O11: C9 1.207

Double bonds: C1=C2, C6=O8, C9=O11

SMILES: C=CC[C@@H](OC(C)=O)C(C)=O